Conformers (calculated, isolated molecules, atoms numbered as in the SMILES, hydrogens last, ±0.4 kJ/mol)

CC(=O)N/C=N\OC(=O)CCc1ccccc1

| conformer | shape | relative energy (kJ/mol) |
| --- | --- | --- |
| 1 | C1-C2-N4-C5 -180°; C2-N4-C5-N6 178°; C5-N6-O7-C8 153°; N6-O7-C8-O9 -3°; O7-C8-C10-C11 104° | 0.00 |
| 2 | C1-C2-N4-C5 -179°; C2-N4-C5-N6 180°; C5-N6-O7-C8 151°; N6-O7-C8-O9 -3°; O7-C8-C10-C11 103° | 0.14 |
| 3 | C1-C2-N4-C5 -176°; C2-N4-C5-N6 -180°; C5-N6-O7-C8 -135°; N6-O7-C8-O9 9°; O7-C8-C10-C11 -26° | 5.50 |
| 4 | C1-C2-N4-C5 179°; C2-N4-C5-N6 -179°; C5-N6-O7-C8 179°; N6-O7-C8-O9 175°; O7-C8-C10-C11 -71° | 10.66 |
| 5 | C1-C2-N4-C5 9°; C2-N4-C5-N6 169°; C5-N6-O7-C8 -150°; N6-O7-C8-O9 -180°; O7-C8-C10-C11 97° | 12.09 |

CP(C)C[C@@H](O)[C@H](O)C1CCC1

| conformer | shape | relative energy (kJ/mol) |
| --- | --- | --- |
| 1 | C1-P2-C4-C5 81°; P2-C4-C5-O6 59°; C4-C5-O6-H22 -41°; C4-C5-C7-O8 -63°; C5-C7-O8-H24 -51° | 0.00 |
| 2 | C1-P2-C4-C5 84°; P2-C4-C5-O6 62°; C4-C5-O6-H22 -51°; C4-C5-C7-O8 -174°; C5-C7-O8-H24 44°; hydrogen bond O8-H···O6 2.13 Å | 1.69 |
| 3 | C1-P2-C4-C5 -167°; P2-C4-C5-O6 -170°; C4-C5-O6-H22 74°; C4-C5-C7-O8 -59°; C5-C7-O8-H24 83° | 6.09 |
| 4 | C1-P2-C4-C5 158°; P2-C4-C5-O6 48°; C4-C5-O6-H22 -68°; C4-C5-C7-O8 -65°; C5-C7-O8-H24 -53° | 6.96 |

CC(C)(C)CNC(=O)NCc1ccccc1

| conformer | shape | relative energy (kJ/mol) |
| --- | --- | --- |
| 1 | C1-C2-C5-N6 61°; C2-C5-N6-C7 95°; C5-N6-C7-O8 13°; N6-C7-N9-C10 -16°; C7-N9-C10-C11 74° | 0.00 |
| 2 | C1-C2-C5-N6 62°; C2-C5-N6-C7 104°; C5-N6-C7-O8 -3°; N6-C7-N9-C10 166°; C7-N9-C10-C11 -85° | 2.74 |
| 3 | C1-C2-C5-N6 -59°; C2-C5-N6-C7 95°; C5-N6-C7-O8 8°; N6-C7-N9-C10 -167°; C7-N9-C10-C11 85° | 3.77 |
| 4 | C1-C2-C5-N6 180°; C2-C5-N6-C7 111°; C5-N6-C7-O8 -4°; N6-C7-N9-C10 26°; C7-N9-C10-C11 -79° | 4.64 |
| 5 | C1-C2-C5-N6 -63°; C2-C5-N6-C7 -158°; C5-N6-C7-O8 7°; N6-C7-N9-C10 -26°; C7-N9-C10-C11 79° | 6.51 |